Reaction thermochemistry (computed, gas phase, 298.15 K, ±0.6 kcal/mol)

| reaction | heat of reaction (kcal/mol) | ΔG (kcal/mol) | log10 K |
| --- | --- | --- | --- |
| c1c[nH]nn1 + O=C=O ⇌ O=C(O)c1cnn[nH]1 | 5.4 | 15.9 | -11.7 |
| O=C(O)c1[nH]nnc1Cl + Cl ⇌ O=C(O)c1cnn[nH]1 + ClCl | 24.6 | 24.1 | -17.7 |
| COC(=O)c1cnn[nH]1 + O ⇌ O=C(O)c1cnn[nH]1 + CO | 5.5 | 4.4 | -3.2 |
| O=C(O)c1[nH]nnc1[N+](=O)[O-] + O ⇌ O=C(O)c1cnn[nH]1 + O[N+](=O)[O-] | 22.0 | 20.0 | -14.7 |
| CNC(=O)c1cnn[nH]1 + O ⇌ O=C(O)c1cnn[nH]1 + CN | 8.2 | 8.1 | -5.9 |
| Cc1cnn[nH]1 + O=CO ⇌ O=C(O)c1cnn[nH]1 + C | -7.5 | -5.0 | 3.6 |
| O=C(O)c1ncnnc1[N+](=O)[O-] + O ⇌ O=C(O)c1cnncn1 + O[N+](=O)[O-] | 16.8 | 15.6 | -11.4 |
| O=C(O)c1ncnnc1Cl + Cl ⇌ O=C(O)c1cnncn1 + ClCl | 23.5 | 23.0 | -16.9 |
| COC(=O)c1cnncn1 + O ⇌ O=C(O)c1cnncn1 + CO | 4.0 | 3.1 | -2.3 |
| c1cnncn1 + O=C=O ⇌ O=C(O)c1cnncn1 | 7.1 | 18.0 | -13.2 |
| CNC(=O)c1cnncn1 + O ⇌ O=C(O)c1cnncn1 + CN | 11.9 | 11.6 | -8.5 |
| Cc1cnncn1 + O=CO ⇌ O=C(O)c1cnncn1 + C | -3.3 | -0.4 | 0.3 |
| O=C(O)c1cnnc(Cl)n1 + Cl ⇌ O=C(O)c1cnncn1 + ClCl | 27.5 | 27.0 | -19.8 |
| O=C(O)c1cnnc([N+](=O)[O-])n1 + O ⇌ O=C(O)c1cnncn1 + O[N+](=O)[O-] | 19.4 | 18.2 | -13.4 |
| O=C(O)c1cnsc1Cl + Cl ⇌ O=C(O)c1cnsc1 + ClCl | 22.9 | 22.4 | -16.4 |
| O=C(O)c1csnc1Cl + Cl ⇌ O=C(O)c1cnsc1 + ClCl | 25.7 | 25.1 | -18.4 |
| c1cnsc1 + O=C=O ⇌ O=C(O)c1cnsc1 | 5.2 | 15.7 | -11.5 |
| COC(=O)c1cnsc1 + O ⇌ O=C(O)c1cnsc1 + CO | 5.2 | 4.1 | -3.0 |
| CNC(=O)c1cnsc1 + O ⇌ O=C(O)c1cnsc1 + CN | 6.1 | 5.8 | -4.2 |
| Cc1cnsc1 + O=CO ⇌ O=C(O)c1cnsc1 + C | -9.0 | -6.4 | 4.7 |
| O=C(O)c1cnsc1[N+](=O)[O-] + O ⇌ O=C(O)c1cnsc1 + O[N+](=O)[O-] | 16.5 | 14.6 | -10.7 |
| O=C(O)c1csnc1[N+](=O)[O-] + O ⇌ O=C(O)c1cnsc1 + O[N+](=O)[O-] | 19.9 | 18.7 | -13.7 |
| Cc1conn1 + O=CO ⇌ O=C(O)c1conn1 + C | -4.6 | -2.5 | 1.8 |
| O=C(O)c1nnoc1Cl + Cl ⇌ O=C(O)c1conn1 + ClCl | 23.3 | 22.9 | -16.8 |
| COC(=O)c1conn1 + O ⇌ O=C(O)c1conn1 + CO | 5.4 | 4.3 | -3.2 |
| CNC(=O)c1conn1 + O ⇌ O=C(O)c1conn1 + CN | 11.0 | 10.4 | -7.7 |
| c1conn1 + O=C=O ⇌ O=C(O)c1conn1 | 7.6 | 18.0 | -13.2 |
| Cc1ncn[nH]1 + O=CO ⇌ O=C(O)c1ncn[nH]1 + C | -5.4 | -2.5 | 1.8 |
| O=C(O)c1nc(Cl)n[nH]1 + Cl ⇌ O=C(O)c1ncn[nH]1 + ClCl | 25.6 | 25.2 | -18.4 |
| CNC(=O)c1ncn[nH]1 + O ⇌ O=C(O)c1ncn[nH]1 + CN | 12.1 | 11.8 | -8.6 |
| COC(=O)c1ncn[nH]1 + O ⇌ O=C(O)c1ncn[nH]1 + CO | 4.2 | 3.2 | -2.4 |
| c1nc[nH]n1 + O=C=O ⇌ O=C(O)c1ncn[nH]1 | 5.6 | 16.3 | -12.0 |
| O=C(O)c1nc([N+](=O)[O-])n[nH]1 + O ⇌ O=C(O)c1ncn[nH]1 + O[N+](=O)[O-] | 19.3 | 18.2 | -13.3 |
| CNC(=O)c1ncon1 + O ⇌ O=C(O)c1ncon1 + CN | 11.6 | 11.1 | -8.1 |
| c1ncon1 + O=C=O ⇌ O=C(O)c1ncon1 | 11.7 | 22.1 | -16.2 |
| COC(=O)c1ncon1 + O ⇌ O=C(O)c1ncon1 + CO | 5.5 | 4.4 | -3.2 |
| O=C(O)c1noc([N+](=O)[O-])n1 + O ⇌ O=C(O)c1ncon1 + O[N+](=O)[O-] | 13.6 | 12.4 | -9.1 |
| O=C(O)c1noc(Cl)n1 + Cl ⇌ O=C(O)c1ncon1 + ClCl | 24.6 | 24.1 | -17.7 |